A distorted molecule, computed positions (Å) and forces (kcal/mol/Å, ±0.2). Atoms in the order of the SMILES, hydrogens last

C=CC/C=C/N[C@H](C=C)c1cccs1:

Energy above the relaxed shape: 227.7 kcal/mol

29
positions, forces
C 3.954 3.586 0.726 406.0 231.6 144.8
C 3.041 3.091 0.304 -482.5 -281.3 -222.2
C 1.680 2.480 1.104 226.7 -46.7 39.9
C 1.742 1.029 0.915 73.2 -26.2 42.4
C 0.759 0.417 0.372 -83.9 -56.3 -25.7
N 0.553 -0.947 0.203 32.0 -11.6 -19.2
C -0.787 -1.463 0.240 -1.8 -38.2 20.1
C -0.673 -2.983 0.281 69.4 144.0 -259.1
C -0.967 -3.847 1.053 -84.8 -252.4 154.2
C -1.768 -0.958 -0.871 -0.4 -30.6 122.8
C -3.094 -0.702 -0.447 175.4 78.2 -417.6
C -3.775 -0.276 -1.758 133.5 -14.2 -49.5
C -2.754 -0.241 -3.040 21.2 -109.3 325.3
S -1.158 -0.948 -2.425 -69.0 48.2 -40.5
H 4.111 3.782 1.762 4.7 7.7 13.7
H 4.685 3.986 -0.007 3.2 -8.3 22.3
H 2.834 2.706 -0.816 20.2 33.6 50.4
H 1.995 2.672 2.119 -21.2 15.0 13.2
H 0.955 2.942 0.691 -123.9 67.6 -50.3
H 2.586 0.284 1.316 -33.4 53.4 -16.6
H -0.154 0.890 0.079 -5.1 21.7 -7.2
H 1.220 -1.561 0.670 -6.2 7.8 -5.2
H -1.137 -1.375 1.251 -30.0 32.8 12.4
H -0.434 -3.360 -0.756 10.4 9.8 20.1
H -1.049 -5.099 0.903 18.3 85.1 -4.8
H -1.488 -3.669 1.937 -8.9 14.8 44.6
H -3.584 -0.854 0.257 -160.6 -53.7 276.0
H -4.741 0.113 -1.954 -19.8 3.9 4.6
H -3.145 0.119 -3.790 -62.7 73.5 -188.8